**Tautomers, computed (gas phase, 298.15 K, ±1 to 2 kJ/mol)**

tautomer A: tautomer B, ΔH (A to B) (kJ/mol), ΔG (A to B) (kJ/mol)
- NCC=C(O)Oc1ccccc1: NCCC(=O)Oc1ccccc1, -85, -88
- NCCC(O)=S: NCCC(=O)S, -18, -22
- NCC=C(O)S: NCCC(=O)S, -58, -60
- NCC=C(O)c1ccccc1: NCCC(=O)c1ccccc1, -31, -33
- NCC=CO: NCCC=O, -23, -25
- N=C1C=CC(C(O)=CC=O)C=C1: Nc1ccc(C(=O)CC=O)cc1, -110, -114
- N=C1C=CC(C(O)=CC=O)=CC1: Nc1ccc(C(=O)CC=O)cc1, -104, -107
- N=C1C=CC(=C(O)C=CO)C=C1: Nc1ccc(C(=O)CC=O)cc1, -121, -123
- Nc1ccc(C(O)=CC=O)cc1: Nc1ccc(C(=O)CC=O)cc1, 14, 9
- Nc1ccc(C=CO)cc1: Nc1ccc(CC=O)cc1, -23, -26
- OB(O)C=C(O)Br: O=C(Br)CB(O)O, -59, -62
- OC(Br)=COC(F)(F)F: O=C(Br)COC(F)(F)F, -81, -79